# Calculated bond lengths and angles (isolated molecules, atoms numbered as in the SMILES, hydrogens last)

## C=C(C)[C@@H](O)[C@@H](O)C=O

| bond | length (Å) |
| --- | --- |
| C1=C2 | 1.335 |
| C2-C3 | 1.499 |
| C2-C4 | 1.509 |
| C4-O5 | 1.410 |
| C4-C6 | 1.540 |
| C6-O7 | 1.403 |
| C6-C8 | 1.509 |
| C8=O9 | 1.209 |
| C1-H10 | 1.082 |
| C1-H11 | 1.081 |
| C3-H12 | 1.090 |
| C3-H13 | 1.089 |
| C3-H14 | 1.088 |
| C4-H15 | 1.094 |
| O5-H16 | 0.963 |
| C6-H17 | 1.097 |
| O7-H18 | 0.968 |
| C8-H19 | 1.098 |

| angle | value (degrees) |
| --- | --- |
| C1-C2-C3 | 122.8 |
| C1-C2-C4 | 119.6 |
| C3-C2-C4 | 117.6 |
| C2-C4-O5 | 109.5 |
| C2-C4-C6 | 112.3 |
| O5-C4-C6 | 109.4 |
| C4-C6-O7 | 108.4 |
| C4-C6-C8 | 112.7 |
| O7-C6-C8 | 109.8 |
| C6-C8-O9 | 121.1 |

## CC(=O)N[C@@H](O)[C@@H](O)C=O

| bond | length (Å) |
| --- | --- |
| C1-C2 | 1.504 |
| C2=O3 | 1.225 |
| C2-N4 | 1.356 |
| N4-C5 | 1.448 |
| C5-O6 | 1.396 |
| C5-C7 | 1.524 |
| C7-O8 | 1.399 |
| C7-C9 | 1.510 |
| C9=O10 | 1.209 |
| C1-H11 | 1.090 |
| C1-H12 | 1.088 |
| C1-H13 | 1.085 |
| N4-H14 | 1.006 |
| C5-H15 | 1.096 |
| O6-H16 | 0.968 |
| C7-H17 | 1.096 |
| O8-H18 | 0.968 |
| C9-H19 | 1.097 |

| angle | value (degrees) |
| --- | --- |
| C1-C2-O3 | 122.6 |
| C1-C2-N4 | 116.4 |
| O3-C2-N4 | 121.0 |
| C2-N4-C5 | 118.8 |
| N4-C5-O6 | 112.0 |
| N4-C5-C7 | 108.5 |
| O6-C5-C7 | 106.7 |
| C5-C7-O8 | 110.6 |
| C5-C7-C9 | 109.8 |
| O8-C7-C9 | 110.6 |
| C7-C9-O10 | 120.4 |

## CC(=O)N[C@@H](O)[C@H](O)C=O

| bond | length (Å) |
| --- | --- |
| C1-C2 | 1.504 |
| C2=O3 | 1.224 |
| C2-N4 | 1.359 |
| N4-C5 | 1.451 |
| C5-O6 | 1.397 |
| C5-C7 | 1.522 |
| C7-O8 | 1.400 |
| C7-C9 | 1.515 |
| C9=O10 | 1.210 |
| C1-H11 | 1.085 |
| C1-H12 | 1.088 |
| C1-H13 | 1.090 |
| N4-H14 | 1.007 |
| C5-H15 | 1.094 |
| O6-H16 | 0.968 |
| C7-H17 | 1.096 |
| O8-H18 | 0.968 |
| C9-H19 | 1.095 |

| angle | value (degrees) |
| --- | --- |
| C1-C2-O3 | 122.7 |
| C1-C2-N4 | 116.2 |
| O3-C2-N4 | 121.1 |
| C2-N4-C5 | 118.7 |
| N4-C5-O6 | 111.6 |
| N4-C5-C7 | 108.8 |
| O6-C5-C7 | 107.0 |
| C5-C7-O8 | 109.8 |
| C5-C7-C9 | 111.0 |
| O8-C7-C9 | 110.0 |
| C7-C9-O10 | 120.2 |